Calculated heats of reaction (gas phase, 298.15 K, machine-learned potential, ±0.02 eV):

| reaction | reaction enthalpy (eV) |
| --- | --- |
| CC(O)(C#N)CF + ClCl = CC(O)(C#N)C(F)Cl + Cl | -1.243 |
| CC(O)(C#N)CF = CC(C#N)=CF + O | 0.333 |
| CC(O)(C#N)CO = C=C(C#N)CO + O | 0.568 |
| CC(O)(C#N)CO + C = CC(C)(O)C#N + CO | 0.324 |
| CC(O)(C#N)C[N+](=O)[O-] + C = CC(O)C#N + CC[N+](=O)[O-] | 0.169 |
| CC(O)(C#N)C[N+](=O)[O-] + C = CC(C)(O)C#N + C[N+](=O)[O-] | 0.059 |
| CC(O)(C#N)S(C)(=O)=O + ClCl = CC(O)(C#N)S(=O)(=O)CCl + Cl | -0.877 |
| CC(O)(C#N)S(C)(=O)=O + C = CC#N + CC(O)S(C)(=O)=O | -0.176 |
| CC(O)(C#N)[N+](=O)[O-] + C = CC#N + CC(O)[N+](=O)[O-] | -0.301 |
| CC(O)(C#N)[N+](=O)[O-] + O = CC(O)(C(N)=O)[N+](=O)[O-] | -1.181 |
| CC(O)(Cl)C#N + O = CC(O)(O)C#N + Cl | -0.096 |
| CC(O)(Cl)C#N = C=C(O)C#N + Cl | 0.533 |
| CC(O)(F)C#N + ClCl = N#CC(O)(F)CCl + Cl | -0.991 |
| CC(O)(F)C#N + C = CC#N + CC(O)F | -0.156 |
| CCC(C)(O)C#N = C=C(C#N)CC + O | 0.429 |
| CCC(C)(O)C#N + C = CC + CCC(O)C#N | 0.317 |